Conformers, computed (gas phase, atoms numbered as in the SMILES, hydrogens last, ±0.1 kcal/mol)

Cc1ccc(C(C)C)c(C)c1Br:

conformer,shape,energy above the lowest (kcal/mol)
1,C4-C5-C6-C7 23°,0.00
2,C4-C5-C6-C7 -114°,1.93

NC[C@H](F)C(F)F:

conformer,shape,energy above the lowest (kcal/mol)
1,H8-N1-C2-C3 172°; N1-C2-C3-F4 61°; C2-C3-C5-F6 -178°,0.00
2,H8-N1-C2-C3 -176°; N1-C2-C3-F4 -66°; C2-C3-C5-F6 50°,0.77
3,H8-N1-C2-C3 -64°; N1-C2-C3-F4 -58°; C2-C3-C5-F6 -176°,1.02
4,H8-N1-C2-C3 71°; N1-C2-C3-F4 60°; C2-C3-C5-F6 -55°,1.26
5,H8-N1-C2-C3 -160°; N1-C2-C3-F4 -173°; C2-C3-C5-F6 64°,1.82

COC[C@@H]1CC[C@@H](C(C)C)CC1:

conformer,shape,energy above the lowest (kcal/mol)
1,C1-O2-C3-C4 179°; O2-C3-C4-C5 -62°; C6-C7-C8-C9 -180°; C3 on C4 equatorial; C8 on C7 equatorial,0.00
2,C1-O2-C3-C4 -179°; O2-C3-C4-C5 -175°; C6-C7-C8-C9 67°; C3 on C4 equatorial; C8 on C7 equatorial,0.05
3,C1-O2-C3-C4 180°; O2-C3-C4-C5 62°; C6-C7-C8-C9 -180°; C3 on C4 equatorial; C8 on C7 equatorial,0.33
4,C1-O2-C3-C4 -71°; O2-C3-C4-C5 -56°; C6-C7-C8-C9 179°; C3 on C4 equatorial; C8 on C7 equatorial,1.00
5,C1-O2-C3-C4 70°; O2-C3-C4-C5 178°; C6-C7-C8-C9 69°; C3 on C4 equatorial; C8 on C7 equatorial,1.04

O=[N+]([O-])C/N=C/CCl:

conformer,shape,energy above the lowest (kcal/mol)
1,O1-N2-C4-N5 47°; N2-C4-N5-C6 -106°; N5-C6-C7-Cl8 128°,0.00
2,O1-N2-C4-N5 141°; N2-C4-N5-C6 123°; N5-C6-C7-Cl8 130°,0.51